One bond to hydrogen stretched or pressed, computed positions (Å) and forces (eV/Å, ±0.009). Atoms in the order of the SMILES, hydrogens last

molecule,bond,relaxed length (Å),length (Å),"force on H, away from its neighbour (eV/Å)",energy above the relaxed shape (eV)
NC(=O)CSCC=O,C4–H11,1.089,1.002,3.706,0.148
O=C[SiH2]CCCl,C5–H13,1.085,1.193,-2.666,0.161
S[C@H]1CC[C@@H](c2ccco2)C1,C2–H13,1.092,1.005,3.675,0.149

## NC(=O)CSCC=O

15
positions, forces
N -1.481 -0.476 1.053 -0.014 0.007 -0.011
C -1.730 0.320 -0.017 -0.026 0.091 -0.023
O -2.616 1.151 -0.045 -0.002 -0.015 0.030
C -0.803 0.089 -1.197 -1.212 3.313 0.151
S 0.603 1.227 -1.222 0.030 0.054 0.004
C 1.475 0.727 0.289 0.000 0.036 -0.006
C 1.893 -0.694 0.082 0.007 -0.019 -0.017
O 1.270 -1.639 0.517 -0.020 -0.008 0.003
H -0.699 -1.110 1.067 0.014 -0.009 0.006
H -2.052 -0.358 1.870 -0.004 -0.001 -0.004
H -0.481 -0.859 -1.240 1.240 -3.489 -0.154
H -1.355 0.325 -2.104 -0.010 0.051 0.019
H 2.338 1.388 0.351 -0.013 -0.013 -0.001
H 0.841 0.839 1.165 0.004 0.000 -0.001
H 2.769 -0.850 -0.566 0.007 0.001 0.003

## O=C[SiH2]CCCl

13
positions, forces
O -0.113 1.317 -1.893 0.011 0.019 0.003
C -0.741 0.275 -1.832 -0.016 -0.023 -0.002
Si -0.201 -1.110 -0.627 -0.029 -0.008 -0.006
C 0.819 -0.333 0.740 0.056 0.035 0.070
C 0.258 0.967 1.287 1.168 0.730 2.029
Cl -1.458 0.774 1.775 0.042 0.008 0.007
H -1.617 0.142 -2.498 0.001 0.004 -0.002
H -1.391 -1.835 -0.146 0.010 0.006 -0.003
H 0.634 -2.050 -1.406 0.005 0.007 0.009
H 1.820 -0.132 0.348 -0.016 0.003 0.009
H 0.933 -1.062 1.544 -0.005 -0.011 -0.005
H 0.271 1.749 0.534 0.042 0.023 0.099
H 0.838 1.334 2.263 -1.268 -0.793 -2.207

## S[C@H]1CC[C@@H](c2ccco2)C1

23
positions, forces
S 3.101 1.465 -1.765 0.042 -0.042 -0.002
C 1.357 1.424 -1.295 1.049 -3.310 0.447
C 0.473 0.482 -2.108 0.044 -0.060 0.008
C -0.840 0.477 -1.323 0.013 0.007 0.003
C -0.442 0.708 0.168 0.010 0.025 -0.010
C -0.805 -0.420 1.058 -0.011 -0.027 0.012
C -1.599 -0.533 2.153 0.002 -0.007 -0.007
C -1.550 -1.908 2.556 0.037 0.022 -0.040
C -0.729 -2.525 1.674 -0.026 0.016 0.009
O -0.264 -1.637 0.752 -0.008 0.011 0.004
C 1.079 0.988 0.139 0.017 -0.037 0.025
H 3.335 0.165 -1.547 0.009 0.002 0.001
H 1.047 2.370 -1.430 -1.122 3.465 -0.489
H 0.925 -0.512 -2.098 -0.024 0.000 -0.015
H 0.363 0.794 -3.145 -0.003 0.003 0.012
H -1.396 -0.449 -1.450 -0.009 -0.008 0.000
H -1.480 1.294 -1.657 -0.005 -0.010 0.001
H -0.966 1.584 0.551 -0.004 -0.006 0.002
H -2.153 0.267 2.612 0.003 -0.003 0.004
H -2.054 -2.369 3.386 -0.017 -0.016 0.024
H -0.389 -3.537 1.564 0.008 -0.011 0.001
H 1.388 1.725 0.878 -0.004 -0.008 -0.004
H 1.625 0.064 0.336 -0.005 -0.006 0.015